Bonds broken and formed (calculated, isolated molecules, 298.15 K, bond dissociation enthalpies in kcal/mol, machine-learned potential, ±0.5 kcal/mol)

N#Cc1cnc(C2CC2)cn1 + hydrogen ([H][H]) -> c1cnc(C2CC2)cn1 + hydrogen cyanide (C#N): ΔH -4.0 kcal/mol
  broken: C-C in N#Cc1cnc(C2CC2)cn1 126.3, H-H in hydrogen ([H][H]) 104.1
  formed: C-H in c1cnc(C2CC2)cn1 108.1, C-H in hydrogen cyanide (C#N) 126.3

CN(C)C(=O)Cc1ccc([N+](=O)[O-])cc1 + hydrogen fluoride (F) -> O=[N+]([O-])c1ccc(F)cc1 + CC(=O)N(C)C: ΔH 11.4 kcal/mol
  broken: C-C in CN(C)C(=O)Cc1ccc([N+](=O)[O-])cc1 100.7, F-H in hydrogen fluoride (F) 136.3
  formed: C-F in O=[N+]([O-])c1ccc(F)cc1 126.6, C-H in CC(=O)N(C)C 99.0

Nc1cccc(NCF)c1 + hydrogen chloride (Cl) -> Nc1cccc(NC(F)Cl)c1 + hydrogen ([H][H]): ΔH 15.1 kcal/mol
  broken: C-H in Nc1cccc(NCF)c1 98.6, Cl-H in hydrogen chloride (Cl) 103.0
  formed: C-Cl in Nc1cccc(NC(F)Cl)c1 82.4, H-H in hydrogen ([H][H]) 104.1